## Calculated reaction thermochemistry (gas phase, 298.15 K, ±0.7 kcal/mol)

| reaction | type | heat of reaction (kcal/mol) | ΔG (kcal/mol) |
| --- | --- | --- | --- |
| CC(=O)NCP(C)(C)=O + ClCl = CC(=O)NCP(C)(=O)CCl + Cl | chlorination of a saturated carbon | -24.0 | -23.4 |
| CC(=O)NCP(C)(C)=O + O = CC(=O)O + CP(C)(=O)CN | hydrolysis of the C(=O)-N bond | 6.6 | 5.5 |
| CC(=O)NCP(C)(C)=O + ClCl = CC(=O)NC(Cl)P(C)(C)=O + Cl | chlorination of a saturated carbon | -28.9 | -28.0 |
| CC(=O)NCP(C)(C)=O + C = CC + CP(C)(=O)CNC=O | exchange of groups with methane | 9.1 | 8.9 |
| CCC=NCC(=O)OC + ClCl = CCC=NCC(=O)OCCl + Cl | chlorination of a saturated carbon | -26.2 | -25.8 |
| CCC=NCC(=O)OC + [H][H] = CCCNCC(=O)OC | hydrogenation of the C=N bond | -21.8 | -12.8 |
| CCC=NCC(=O)OC + ClCl = COC(=O)CN=CC(C)Cl + Cl | chlorination of a saturated carbon | -29.9 | -29.3 |
| CCC=NCC(=O)OC + O = CCC=NCC(=O)O + CO | hydrolysis of the C(=O)-O bond | 4.0 | 3.0 |
| CC(=O)C1NC(=O)C1CC#N + C = CC + N#CCC1C(=O)NC1C=O | exchange of groups with methane | 12.0 | 11.5 |
| CC(=O)C1NC(=O)C1CC#N + O = CC(=O)C1NC(=O)C1CC(N)=O | addition of water to the C≡N bond | -20.1 | -8.4 |
| CC(=O)C1NC(=O)C1CC#N + [H][H] = CC(O)C1NC(=O)C1CC#N | hydrogenation of the C=O bond | -16.6 | -7.5 |
| CC(=O)C1NC(=O)C1CC#N + CO = COC(C)(O)C1NC(=O)C1CC#N | addition of methanol to the carbonyl group | -9.9 | 3.9 |
| C=CCC=CC(=C)c1cccs1 + ClCl = C=CC(Cl)C=CC(=C)c1cccs1 + Cl | chlorination of a saturated carbon | -29.8 | -29.0 |
| C=CCC=CC(=C)c1cccs1 + [H][H] = C=CCCCC(=C)c1cccs1 | hydrogenation of the C=C bond | -26.8 | -17.7 |
| C=CCC=CC(=C)c1cccs1 + O[N+](=O)[O-] = C=CCC=CC(=C)c1ccc([N+](=O)[O-])s1 + O | nitration of the aromatic ring with nitric acid | -26.9 | -25.4 |
| C=CCC=CC(=C)c1cccs1 + ClCl = C=CCC=CC(=C)c1ccc(Cl)s1 + Cl | chlorination of the aromatic ring | -25.4 | -24.7 |
| OCCc1c[nH]cn1 + O[N+](=O)[O-] = O=[N+]([O-])c1[nH]cnc1CCO + O | nitration of the aromatic ring with nitric acid | -28.4 | -26.8 |
| OCCc1c[nH]cn1 + ClCl = OCC(Cl)c1c[nH]cn1 + Cl | chlorination of a saturated carbon | -29.9 | -29.2 |
| OCCc1c[nH]cn1 = O=CCc1c[nH]cn1 + [H][H] | loss of hydrogen from the alcohol | 20.0 | 10.3 |
| OCCc1c[nH]cn1 + C = CCc1c[nH]cn1 + CO | exchange of groups with methane | 8.9 | 6.1 |
| O=C(O)N(c1ccc(F)cc1)C1CO1 + O[N+](=O)[O-] = O=C(O)N(c1ccc(F)cc1[N+](=O)[O-])C1CO1 + O | nitration of the aromatic ring with nitric acid | -24.4 | -22.4 |
| O=C(O)N(c1ccc(F)cc1)C1CO1 + O[N+](=O)[O-] = O=C(O)N(c1ccc(F)c([N+](=O)[O-])c1)C1CO1 + O | nitration of the aromatic ring with nitric acid | -21.1 | -19.5 |
| O=C(O)N(c1ccc(F)cc1)C1CO1 + ClCl = O=C(O)N(c1ccc(F)c(Cl)c1)C1CO1 + Cl | chlorination of the aromatic ring | -25.3 | -24.6 |
| O=C(O)N(c1ccc(F)cc1)C1CO1 + O = O=C(O)N(c1ccc(F)cc1)C(O)CO | opening of the epoxide with water | -24.7 | -13.4 |